Conformers (computed, gas phase, atoms numbered as in the SMILES, hydrogens last, machine-learned potential, ±0.4 kJ/mol)

CN(C)[C@]1(S(C)(=O)=O)CCC[C@@H](/C=N\c2ccc3cn[nH]c3c2)C1

conformer	shape	energy above the lowest (kJ/mol)
1	C1-N2-C4-S5 -82°; N2-C4-S5-C6 55°; C11-C12-C13-N14 -155°; C13-N14-C15-C16 77°; N2 on C4 axial; S5 on C4 equatorial; C13 on C12 equatorial	0.0
2	C1-N2-C4-S5 65°; N2-C4-S5-C6 175°; C11-C12-C13-N14 -156°; C13-N14-C15-C16 -105°; N2 on C4 axial; S5 on C4 equatorial; C13 on C12 equatorial	1.2
3	C1-N2-C4-S5 -86°; N2-C4-S5-C6 -54°; C11-C12-C13-N14 -154°; C13-N14-C15-C16 82°; N2 on C4 axial; S5 on C4 equatorial; C13 on C12 equatorial	6.0
4	C1-N2-C4-S5 79°; N2-C4-S5-C6 -168°; C11-C12-C13-N14 35°; C13-N14-C15-C16 81°; N2 on C4 axial; S5 on C4 equatorial; C13 on C12 equatorial	17.8
5	C1-N2-C4-S5 -158°; N2-C4-S5-C6 53°; C11-C12-C13-N14 -143°; C13-N14-C15-C16 -111°	22.9

COc1c(C=O)nc(CO)c2c1S[C@H](C#N)C2

conformer	shape	energy above the lowest (kJ/mol)
1	C1-O2-C3-C4 84°; C3-C4-C5-O6 -11°; N7-C8-C9-O10 0°; C8-C9-O10-H24 0°; hydrogen bond O10-H···N7 2.00 Å	0.0
2	C1-O2-C3-C4 82°; C3-C4-C5-O6 -12°; N7-C8-C9-O10 -3°; C8-C9-O10-H24 4°; hydrogen bond O10-H···N7 2.00 Å	0.2
3	C1-O2-C3-C4 -85°; C3-C4-C5-O6 11°; N7-C8-C9-O10 123°; C8-C9-O10-H24 -66°	1.6
4	C1-O2-C3-C4 -84°; C3-C4-C5-O6 9°; N7-C8-C9-O10 -134°; C8-C9-O10-H24 179°	3.6
5	C1-O2-C3-C4 85°; C3-C4-C5-O6 -11°; N7-C8-C9-O10 -115°; C8-C9-O10-H24 68°	4.2